**Proton affinities, computed (gas phase, 298.15 K, machine-learned potential, ±2 kJ/mol)**

O=C(O)CN1CC1O:

ion formed: atom, proton affinity (kJ/mol)
O=C(O)C[NH+]1CC1O: N, 924
OC(=[OH+])CN1CC1O: O, 837
O=C([OH2+])CN1CC1O: O, 762

N#Cc1cccc(NC(=O)CN)c1:

N#Cc1cccc(NC(=O)C[NH3+])c1: N, 891
N#Cc1cccc(NC(=[OH+])CN)c1: O, 886
[NH+]#Cc1cccc(NC(=O)CN)c1: N, 838

CC(C)CPF:

CC(C)C[PH2+]F: P, 863

CSc1cccc2cc(C#N)[nH]c12:

CSc1cccc2cc(C#[NH+])[nH]c12: N, 823
C[SH+]c1cccc2cc(C#N)[nH]c12: S, 811

C#CCC(C=C)OC(=O)CO:

C#CCC(C=C)OC(=[OH+])CO: O, 855
C#CCC(C=C)[OH+]C(=O)CO: O, 791

CC(C)CC(=O)C=CO:

CC(C)CC(=[OH+])C=CO: O, 856

O=C(OCF)C(O)Br:

OC(Br)C(=[OH+])OCF: O, 778
O=C([OH+]CF)C(O)Br: O, 702

Nc1cnc(CO)nc1:

Nc1cnc(CO)[nH+]c1: N, 944
[NH3+]c1cnc(CO)nc1: N, 817